Isomers, calculated (isolated molecules, 298.15 K)

**C14H11NO2 (±0.3 kcal/mol)**

isomer,enthalpy above the lowest of these (kcal/mol)
C#CC[C@@H]1COC(=O)[C@H]1c1ccc(C#N)cc1,0.0
C#CC[C@@H]1COC(=O)[C@@H]1c1ccc(C#N)cc1,1.5

**C8H7NO2 (±0.2 kcal/mol)**

isomer,enthalpy above the lowest of these (kcal/mol)
O=[N+]([O-])[C@@H]1C=CC2=CC=C[C@H]21,0.0
O=[N+]([O-])[C@@H]1C=CC2=CC=C[C@@H]21,0.9

**C8H9ClO2 (±0.2 kcal/mol)**

isomer,enthalpy above the lowest of these (kcal/mol)
C=C/C=C(\Cl)C(=O)CC(C)=O,0.0
C=C/C=C(/Cl)C(=O)CC(C)=O,2.5

**C9H11NO2 (±0.5 kcal/mol)**

isomer,enthalpy above the lowest of these (kcal/mol)
C=CC[C@@H](C=C)OC(=O)CC#N,0.0
C=C(CO/C=C\C#N)CC(C)=O,8.7
C#CCC(=C)CO/C=C/C(N)=O,30.5
C#CC(=C)CO/C=C\NC(C)=O,33.3
C=C(CO/C=C\CC#N)[C@@H]1CO1,40.4
C=C[C@@H](C#N)OC/C=C/[C@H]1CO1,48.6

**C7H11NO5 (±0.6 kcal/mol)**

isomer,enthalpy above the lowest of these (kcal/mol)
CC(=O)O[C@@H](CC(N)=O)CC(=O)O,0.0
C[C@@H](CC(N)=O)OC(=O)CC(=O)O,0.7
CC(=O)OC(CC(N)=O)OC(C)=O,6.7
CC(=O)CNC(=O)OCOC(C)=O,18.2
COC(=O)CNC(=O)OCC(C)=O,25.1
CC(=O)OCOC(=O)[C@@H](N)C(C)=O,29.1
CN(C)CC(=O)OC(=O)CC(=O)O,29.6
O=C(O)C/C=N/OC(=O)CCCO,62.6
CC(=O)C[C@@H](C)OC(=O)C[N+](=O)[O-],94.5
C=C[C@@H](OC(=O)CCCO)[N+](=O)[O-],111.7
C=C[C@@H](OC(=O)CCOC)[N+](=O)[O-],122.4
O=C(OO)[C@@H]1CCC[C@@H]([N+](=O)[O-])C1,138.3

**C11H18O (±0.2 kcal/mol)**

isomer,enthalpy above the lowest of these (kcal/mol)
CC(=O)C[C@@H]1C[C@H]2CCC[C@@H]1C2,0.0
CC(=O)C[C@@H]1C[C@@H]2CCC[C@H]1C2,1.3